Reaction enthalpies from bond strengths (computed, gas phase, 298.15 K, bond dissociation enthalpies in kJ/mol, ±3 kJ/mol)

C#CCC(CN)c1ccc(C(F)(F)F)cc1 + hydrogen sulfide, S → NCS + C#CCCc1ccc(C(F)(F)F)cc1: ΔH 18 kJ/mol
  broken: C-C in C#CCC(CN)c1ccc(C(F)(F)F)cc1 299, S-H in hydrogen sulfide, S 380
  formed: C-S in NCS 289, C-H in C#CCCc1ccc(C(F)(F)F)cc1 372